**Enthalpies of homolysis (calculated, isolated molecules, 298.15 K, ±2 kJ/mol)**

Nc1c[nH]c(C(=O)O)n1:

| bond | radicals formed | enthalpy of homolysis (kJ/mol) |
| --- | --- | --- |
| N-H | NC1=C[N]C(C(=O)O)=N1 + hydrogen atom, [H] | 368 |
| N-H | [NH]c1c[nH]c(C(=O)O)n1 + hydrogen atom, [H] | 371 |
| C-N | amino radical, [NH2] + O=C(O)c1n[c]c[nH]1 | 458 |
| O-H | Nc1c[nH]c(C([O])=O)n1 + hydrogen atom, [H] | 463 |
| C-O | Nc1c[nH]c([C]=O)n1 + hydroxyl radical, [OH] | 468 |
| C-C | Nc1c[nH][c]n1 + O=[C]O | 477 |
| C-H | Nc1[c][nH]c(C(=O)O)n1 + hydrogen atom, [H] | 487 |

Nc1c[nH]c(C(F)(F)F)n1:

| bond | radicals formed | enthalpy of homolysis (kJ/mol) |
| --- | --- | --- |
| N-H | NC1=C[N]C(C(F)(F)F)=N1 + hydrogen atom, [H] | 349 |
| N-H | [NH]c1c[nH]c(C(F)(F)F)n1 + hydrogen atom, [H] | 371 |
| C-N | amino radical, [NH2] + FC(F)(F)c1n[c]c[nH]1 | 458 |
| C-C | Nc1c[nH][c]n1 + F[C](F)F | 474 |
| C-H | Nc1[c][nH]c(C(F)(F)F)n1 + hydrogen atom, [H] | 479 |
| C-F | Nc1c[nH]c([C](F)F)n1 + fluorine atom, [F] | 531 |

Nc1c[nH]c(C2CC2)n1:

| bond | radicals formed | enthalpy of homolysis (kJ/mol) |
| --- | --- | --- |
| N-H | NC1=C[N]C(C2CC2)=N1 + hydrogen atom, [H] | 329 |
| N-H | [NH]c1c[nH]c(C2CC2)n1 + hydrogen atom, [H] | 356 |
| C-H | Nc1c[nH]c([C]2CC2)n1 + hydrogen atom, [H] | 410 |
| C-N | amino radical, [NH2] + [c]1c[nH]c(C2CC2)n1 | 452 |
| C-H | Nc1c[nH]c(C2[CH]C2)n1 + hydrogen atom, [H] | 455 |
| C-H | Nc1[c][nH]c(C2CC2)n1 + hydrogen atom, [H] | 461 |
| C-C | Nc1c[nH][c]n1 + [CH]1CC1 | 502 |